**Bonds broken and formed, computed (isolated molecules, 298.15 K, bond dissociation enthalpies in kcal/mol, machine-learned potential, ±0.6 kcal/mol)**

C=CC=CC1CC1c1ccc(C#N)cc1 + chlorine, ClCl → C=CC=CCl + N#Cc1ccc(C2CC2Cl)cc1; broken C-C in C=CC=CC1CC1c1ccc(C#N)cc1 112.1, Cl-Cl in chlorine, ClCl 57.8; formed C-Cl in C=CC=CCl 95.9, C-Cl in N#Cc1ccc(C2CC2Cl)cc1 89.8; ΔH 169.9 - 185.7 = -15.8 kcal/mol